Electron affinities of radicals, computed (gas phase, 298.15 K, ±0.5 kcal/mol)

{"radical": "FC(F)[N]c1cnon1", "anion": "FC(F)[N-]c1cnon1", "electron_affinity_kcal_per_mol": 75.6}
{"radical": "FC(F)OC1=CN=C[N]1", "anion": "FC(F)Oc1cnc[n-]1", "electron_affinity_kcal_per_mol": 67.8}
{"radical": "FC(F)OC1=N[N]N=N1", "anion": "FC(F)Oc1nn[n-]n1", "electron_affinity_kcal_per_mol": 99.0}